Conformers, computed (isolated molecules, atoms numbered as in the SMILES, hydrogens last, from a machine-learned potential, ±0.1 kcal/mol)

C=C[C@H]1C[C@H](SC)[C@H]1C

conformer: shape | energy above the lowest (kcal/mol)
1: C1-C2-C3-C4 135°; C4-C5-S6-C7 72° | 0.00
2: C1-C2-C3-C4 136°; C4-C5-S6-C7 177° | 0.17
3: C1-C2-C3-C4 8°; C4-C5-S6-C7 -171° | 0.23
4: C1-C2-C3-C4 5°; C4-C5-S6-C7 73° | 0.27

C=C[C@H]1C[C@@H](SC)[C@H]1C

1: C1-C2-C3-C4 6°; C4-C5-S6-C7 -179° | 0.00
2: C1-C2-C3-C4 130°; C4-C5-S6-C7 -74° | 0.48
3: C1-C2-C3-C4 8°; C4-C5-S6-C7 -74° | 0.54
4: C1-C2-C3-C4 136°; C4-C5-S6-C7 -74° | 1.24

C(=N/c1nnno1)/[C@H]1NC[C@H]2C[C@H]3CCC[C@@H]3[C@H]21

1: C1-N2-C3-N4 -56°; N2-C1-C8-N9 96° | 0.00
2: C1-N2-C3-N4 -51°; N2-C1-C8-N9 180° | 0.39
3: C1-N2-C3-N4 -75°; N2-C1-C8-N9 -4°; hydrogen bond N9-H···N4 2.24 Å | 1.23